# Isomers (calculated, isolated molecules, 298.15 K, machine-learned potential, ±1.2 kJ/mol)

## C6H6N2

isomer,ΔH relative to the lowest isomer listed (kJ/mol)
c1cc2c(cn1)NC2,119.9
c1cnc2c(c1)NC2,109.6
N#CCc1ccc[nH]1,0.0

## C6H10O3

isomer,ΔH relative to the lowest isomer listed (kJ/mol)
CO/C=C\[C@@H](O)[C@H]1CO1,10.1
CO/C=C\[C@@H](O)[C@@H]1CO1,7.6
CO/C=C/[C@@H](O)[C@H]1CO1,3.2
CO/C=C/[C@@H](O)[C@@H]1CO1,0.0